Calculated enthalpies of isomers (gas phase, 298.15 K, ±3 kJ/mol):

C9H10O2:

{"isomer": "O/C=C\\c1cccc(CO)c1", "enthalpy_above_the_lowest_of_these_kj_per_mol": 0}
{"isomer": "C=CCC(=O)Cc1ccco1", "enthalpy_above_the_lowest_of_these_kj_per_mol": 65}
{"isomer": "C#C[C@@H]1C[C@@H](C2CC2)C(=O)O1", "enthalpy_above_the_lowest_of_these_kj_per_mol": 169}
{"isomer": "Cc1cccc(OCC=O)c1", "enthalpy_above_the_lowest_of_these_kj_per_mol": 2}
{"isomer": "C#CCC(=O)OC(C=C)C=C", "enthalpy_above_the_lowest_of_these_kj_per_mol": 214}

C13H13NO2:

{"isomer": "C=CO[C@@H](/C=C/OC)c1ccc(C#N)cc1", "enthalpy_above_the_lowest_of_these_kj_per_mol": 203}
{"isomer": "CCCC(=O)/C=C(\\O)c1ccc(C#N)cc1", "enthalpy_above_the_lowest_of_these_kj_per_mol": 0}

C10H8N2O2:

{"isomer": "c1coc(-c2ccnc([C@@H]3CO3)n2)c1", "enthalpy_above_the_lowest_of_these_kj_per_mol": 268}
{"isomer": "NC(=O)c1ccc2c(C=O)c[nH]c2c1", "enthalpy_above_the_lowest_of_these_kj_per_mol": 16}
{"isomer": "c1coc(-c2nccc([C@@H]3CO3)n2)c1", "enthalpy_above_the_lowest_of_these_kj_per_mol": 272}
{"isomer": "C=Cc1cccc2cc([N+](=O)[O-])[nH]c12", "enthalpy_above_the_lowest_of_these_kj_per_mol": 376}
{"isomer": "C=Cc1c[nH]c2cc([N+](=O)[O-])ccc12", "enthalpy_above_the_lowest_of_these_kj_per_mol": 368}
{"isomer": "O=C(O)c1cc(-c2ccccc2)n[nH]1", "enthalpy_above_the_lowest_of_these_kj_per_mol": 56}
{"isomer": "Nc1ccc2cccc([N+](=O)[O-])c2c1", "enthalpy_above_the_lowest_of_these_kj_per_mol": 307}
{"isomer": "O=C(O)c1cc(-c2ccccc2)[nH]n1", "enthalpy_above_the_lowest_of_these_kj_per_mol": 63}
{"isomer": "C=Cc1cc2cccc([N+](=O)[O-])c2[nH]1", "enthalpy_above_the_lowest_of_these_kj_per_mol": 349}
{"isomer": "Nc1cccc2ccc([N+](=O)[O-])cc12", "enthalpy_above_the_lowest_of_these_kj_per_mol": 296}
{"isomer": "NC(=O)c1cccc2cc(C=O)[nH]c12", "enthalpy_above_the_lowest_of_these_kj_per_mol": 0}
{"isomer": "C=Cc1ccc2c([N+](=O)[O-])c[nH]c2c1", "enthalpy_above_the_lowest_of_these_kj_per_mol": 374}